## Reaction enthalpies from bond strengths, calculated (isolated molecules, 298.15 K, bond dissociation enthalpies in kJ/mol, ±2 kJ/mol)

CCCC(N)CC(=O)O + CCl (chloromethane) -> C (methane) + CCC(Cl)C(N)CC(=O)O: ΔH -32.2 kJ/mol
  broken: H-C in CCCC(N)CC(=O)O 415.1, C-Cl in CCl (chloromethane) 349.7
  formed: H-C in C (methane) 438.0, C-Cl in CCC(Cl)C(N)CC(=O)O 359.0

CCCC(N)CC(N)=O + C (methane) -> CC(N)CC(N)=O + CCC (propane): ΔH 12.0 kJ/mol
  broken: C-C in CCCC(N)CC(N)=O 346.8, C-H in C (methane) 438.0
  formed: C-C in CC(N)CC(N)=O 348.7, C-H in CCC (propane) 424.1

CCCC(N)CC1CC1 + OO (hydrogen peroxide) -> CCCC(O)CC1CC1 + NO (hydroxylamine): ΔH -98.6 kJ/mol
  broken: C-N in CCCC(N)CC1CC1 362.2, O-O in OO (hydrogen peroxide) 209.5
  formed: C-O in CCCC(O)CC1CC1 404.4, N-O in NO (hydroxylamine) 265.9

CCCC(N)CN + CCl (chloromethane) -> CN (methylamine) + CCCC(N)CCl: ΔH 1.4 kJ/mol
  broken: N-C in CCCC(N)CN 365.9, C-Cl in CCl (chloromethane) 349.7
  formed: N-C in CN (methylamine) 352.4, C-Cl in CCCC(N)CCl 361.8

CCCC(N)CN(C)C + ClCl (chlorine) -> CC(Cl)CC(N)CN(C)C + Cl (hydrogen chloride): ΔH -131.0 kJ/mol
  broken: C-H in CCCC(N)CN(C)C 410.4, Cl-Cl in ClCl (chlorine) 242.0
  formed: C-Cl in CC(Cl)CC(N)CN(C)C 352.3, H-Cl in Cl (hydrogen chloride) 431.1